## Geometry, computed (gas phase, Å, at the energy minimum)

28
C12H14N2
C 0.29 1.14 0.80
C -1.16 -0.80 -1.75
H 1.56 2.14 2.22
C 2.61 0.41 1.45
H -2.43 0.41 1.14
C -1.17 -0.32 -0.44
C 3.30 1.21 0.43
C 2.25 -0.97 0.89
H 0.94 0.58 2.77
H 1.88 -1.58 1.72
C -2.40 0.07 0.12
C -2.34 -0.90 -2.48
H 3.14 -1.46 0.49
H -0.23 -1.10 -2.22
H 0.65 1.74 -0.04
H 1.58 -0.34 -1.05
H -4.51 0.28 -0.17
H -2.31 -1.28 -3.49
H 0.91 -1.88 -0.50
C -3.55 -0.51 -1.92
N 3.83 1.83 -0.39
C 1.18 -0.88 -0.18
H -4.47 -0.58 -2.49
C -3.57 -0.02 -0.62
H 3.30 0.31 2.29
C 1.34 1.12 1.91
N -0.01 -0.23 0.36
H -0.62 1.60 1.17
SMILES: N#CC1CCN(c2ccccc2)CC1

20
C6H11ClO2
C 0.52 0.93 -2.79
H 0.57 -0.86 -1.00
H -1.50 -1.06 2.47
C -1.60 -0.36 0.45
H 1.08 1.63 -3.40
C -0.98 -0.35 1.83
H 1.11 1.32 1.06
C 0.48 0.16 -0.59
H 0.67 -1.69 1.47
H -1.13 0.65 2.24
H 0.71 -0.09 -3.14
H -0.54 1.14 -2.86
H -2.63 -0.02 0.46
C 0.52 -0.65 1.76
H 2.23 0.03 0.61
O -0.93 0.43 -0.46
O 1.00 1.09 -1.46
H 0.97 -0.52 2.74
C 1.18 0.28 0.75
Cl -1.72 -2.09 -0.15
SMILES: CO[C@H]1CCC[C@H](Cl)O1